Electron affinities of radicals, calculated (gas phase, 298.15 K, from a machine-learned potential, ±1.9 kJ/mol):

radical	anion	electron affinity (kJ/mol)
CC(Br)C[CH]C(=O)O	CC(Br)C[CH-]C(=O)O	209
CC(C)(C)C(Br)CCCC[O]	CC(C)(C)C(Br)CCCC[O-]	223
CC(Br)CCC([O])=O	CC(Br)CCC(=O)[O-]	352